# Calculated conformers (isolated molecules, atoms numbered as in the SMILES, hydrogens last, from a machine-learned potential, ±0.004 eV)

## COCSCCO

| conformer | shape | ΔE (eV) |
| --- | --- | --- |
| 1 | C1-O2-C3-S4 72°; O2-C3-S4-C5 79°; C3-S4-C5-C6 -72°; S4-C5-C6-O7 77°; C5-C6-O7-H17 -65°; hydrogen bond O7-H···O2 1.86 Å | 0.000 |
| 2 | C1-O2-C3-S4 -178°; O2-C3-S4-C5 83°; C3-S4-C5-C6 -77°; S4-C5-C6-O7 72°; C5-C6-O7-H17 -62°; hydrogen bond O7-H···O2 1.86 Å | 0.064 |
| 3 | C1-O2-C3-S4 -70°; O2-C3-S4-C5 -66°; C3-S4-C5-C6 85°; S4-C5-C6-O7 58°; C5-C6-O7-H17 -53° | 0.086 |
| 4 | C1-O2-C3-S4 -71°; O2-C3-S4-C5 -66°; C3-S4-C5-C6 87°; S4-C5-C6-O7 176°; C5-C6-O7-H17 73° | 0.147 |
| 5 | C1-O2-C3-S4 69°; O2-C3-S4-C5 73°; C3-S4-C5-C6 -79°; S4-C5-C6-O7 -176°; C5-C6-O7-H17 -175° | 0.151 |

## C#C[C@H]1[C@H]2CCC[C@@]12NCN1CCCC1

| conformer | shape | ΔE (eV) |
| --- | --- | --- |
| 1 | C7-C8-N9-C10 -58°; C8-N9-C10-N11 -171°; N9-C10-N11-C12 -174° | 0.000 |
| 2 | C7-C8-N9-C10 66°; C8-N9-C10-N11 159°; N9-C10-N11-C12 61° | 0.033 |
| 3 | C7-C8-N9-C10 -70°; C8-N9-C10-N11 63°; N9-C10-N11-C12 -173° | 0.047 |
| 4 | C7-C8-N9-C10 -58°; C8-N9-C10-N11 -175°; N9-C10-N11-C12 69° | 0.061 |
| 5 | C7-C8-N9-C10 65°; C8-N9-C10-N11 176°; N9-C10-N11-C12 174° | 0.065 |